# Reaction energies (computed, isolated molecules, 298.15 K, machine-learned potential, ±0.03 eV)

reaction: type, reaction enthalpy (eV)
O=CC1CC2CCCSC2CCO1 + C (methane) -> C=O (formaldehyde) + CC1CC2CCCSC2CCO1: exchange of groups with methane, 0.384
O=CC1CC2CCCSC2CCO1 + ClCl (chlorine) -> O=CC1CC2(Cl)CCCSC2CCO1 + Cl (hydrogen chloride): chlorination of a saturated carbon, -1.362
O=CC1CC2CCCSC2CCO1 + NO (hydroxylamine) -> ON=CC1CC2CCCSC2CCO1 + O (water): oxime formation, -0.551
O=CC1CC2CCCSC2CCO1 + OO (hydrogen peroxide) -> O=CC1CC2CCCS(=O)C2CCO1 + O (water): oxidation of the sulfur atom with hydrogen peroxide, -2.082
O=CC1CC2SCOC12 + OO (hydrogen peroxide) -> O=CC1CC2C1OCS2=O + O (water): oxidation of the sulfur atom with hydrogen peroxide, -2.112
O=CC1CC2SCOC12 + OO (hydrogen peroxide) -> O=C(O)C1CC2SCOC21 + O (water): oxidation of the C(=O)-H group with hydrogen peroxide, -3.847
O=CC1CC2SCOC12 + [H][H] (hydrogen) -> CC1SCOC1CC=O: opening of the four-membered ring with hydrogen, -1.412
O=CC1CC2SCOC12 + CN (methylamine) -> CN=CC1CC2SCOC12 + O (water): imine formation with methylamine, -0.242
O=CC1CCC(Cl)N1 + ClCl (chlorine) -> O=CC1NC(Cl)CC1Cl + Cl (hydrogen chloride): chlorination of a saturated carbon, -1.236
O=CC1CCC(Cl)N1 + CN (methylamine) -> CN=CC1CCC(Cl)N1 + O (water): imine formation with methylamine, -0.233
O=CC1CCC(Cl)N1 + OO (hydrogen peroxide) -> O=C(O)C1CCC(Cl)N1 + O (water): oxidation of the C(=O)-H group with hydrogen peroxide, -3.827
O=CC1CCC(Cl)N1 + NO (hydroxylamine) -> ON=CC1CCC(Cl)N1 + O (water): oxime formation, -0.577